Computed tautomeric equilibria (isolated molecules, 298.15 K, ±1.7 kJ/mol):

{"tautomer_a": "C=NC(=O)CNC(C)=O", "tautomer_b": "C=NC(O)=CNC(=C)O", "delta_h_a_to_b_kj_per_mol": 148, "delta_g_a_to_b_kj_per_mol": 156, "b_at_equilibrium": "<1"}
{"tautomer_a": "C=NC(=O)CNC(C)=O", "tautomer_b": "C=NC(O)=CNC(C)=O", "delta_h_a_to_b_kj_per_mol": 29, "delta_g_a_to_b_kj_per_mol": 34, "b_at_equilibrium": "<1"}
{"tautomer_a": "C=NC(=O)CNC(C)=O", "tautomer_b": "C=NC(O)=CN=C(C)O", "delta_h_a_to_b_kj_per_mol": 72, "delta_g_a_to_b_kj_per_mol": 75, "b_at_equilibrium": "<1"}
{"tautomer_a": "C=NC(=O)CNC(C)=O", "tautomer_b": "C=NC(=O)CN=C(C)O", "delta_h_a_to_b_kj_per_mol": 57, "delta_g_a_to_b_kj_per_mol": 60, "b_at_equilibrium": "<1"}
{"tautomer_a": "CC(=O)C=C(O)C(C)C", "tautomer_b": "CC(=O)CC(=O)C(C)C", "delta_h_a_to_b_kj_per_mol": 15, "delta_g_a_to_b_kj_per_mol": 13, "b_at_equilibrium": "<1"}
{"tautomer_a": "CC(=O)C=C(O)C(C)C", "tautomer_b": "C=C(O)CC(O)=C(C)C", "delta_h_a_to_b_kj_per_mol": 104, "delta_g_a_to_b_kj_per_mol": 103, "b_at_equilibrium": "<1"}
{"tautomer_a": "CC(=O)C=C(O)C(C)C", "tautomer_b": "CC(O)=CC(=O)C(C)C", "delta_h_a_to_b_kj_per_mol": 0, "delta_g_a_to_b_kj_per_mol": 1, "b_at_equilibrium": 36}
{"tautomer_a": "CC(=O)C=C(O)C(C)C", "tautomer_b": "CC(=O)CC(O)=C(C)C", "delta_h_a_to_b_kj_per_mol": 52, "delta_g_a_to_b_kj_per_mol": 49, "b_at_equilibrium": "<1"}
{"tautomer_a": "CCc1ccc(S)[nH]1", "tautomer_b": "CCC1=CCC(=S)N1", "delta_h_a_to_b_kj_per_mol": 11, "delta_g_a_to_b_kj_per_mol": 13, "b_at_equilibrium": "<1"}
{"tautomer_a": "CCc1ccc(S)[nH]1", "tautomer_b": "CCC1=CCC(S)=N1", "delta_h_a_to_b_kj_per_mol": 42, "delta_g_a_to_b_kj_per_mol": 44, "b_at_equilibrium": "<1"}